## Computed geometry (isolated molecules, Å, at the energy minimum)

23
C9H12O2
C -0.6856 0.2902 -0.6715
C 1.3950 -0.9660 -0.2555
O 0.4183 -2.7613 -2.4592
H -0.4039 1.3104 -0.9380
H 0.7292 -0.2973 -2.2370
C 0.2881 -0.6958 -1.3250
C -0.5202 2.5273 1.4041
C -0.3785 -1.9950 -1.6818
H 0.3461 4.5660 0.9210
H 1.3551 -0.4882 1.8846
H -0.9593 -0.8434 1.1220
H -2.1526 1.2352 1.5670
H 1.3783 -2.0143 0.0437
O -1.4637 -2.3665 -1.3150
H -1.7137 0.1195 -0.9848
H 2.3876 -0.7641 -0.6504
H 1.5016 0.9131 0.8239
C 1.0340 -0.0677 0.9322
C -0.4801 0.0950 0.8288
C -1.0700 1.2044 1.7011
C -0.0545 3.6082 1.1418
H -0.8896 0.9767 2.7532
H -0.0615 -3.5864 -2.6049
SMILES: C#CC[C@@H]1CC[C@@H](C(=O)O)C1

23
C9H12O2
C 0.0784 1.6944 0.0263
H 0.1675 -2.2297 -0.8552
C -0.1395 0.5422 -0.9469
C -1.6199 -1.9803 -1.9180
C 2.0185 0.9897 1.4031
O 2.4931 2.1461 1.9160
H -1.2886 -2.6063 0.0485
O 2.7494 0.1161 1.0118
H 0.1524 1.5420 2.2057
H 3.4555 2.0865 1.8691
C -0.8598 -1.9064 -0.6714
H 0.8232 0.1473 -1.2831
H -0.7187 0.8215 -1.8249
H 0.8031 2.4326 -0.3134
C -0.8370 -0.5007 -0.0784
H -0.8643 2.2138 0.2010
H -2.8066 -2.0541 -3.8479
C -2.2530 -2.0128 -2.9433
C 0.5145 0.9910 1.3407
H 0.7582 -1.1506 1.2257
H -0.6939 -0.6724 2.1031
H -1.8684 -0.1751 0.0840
C -0.0641 -0.4346 1.2476
SMILES: C#CC[C@@H]1CC[C@H](C(=O)O)C1